Calculated electron affinities of radicals (gas phase, 298.15 K, ±0.02 eV):

radical: anion; electron affinity (eV)
- COC(=O)[C](C)CCO: COC(=O)[C-](C)CCO; 1.794
- COC(=O)C(C)CC[O]: COC(=O)C(C)CC[O-]; 2.080
- COC(=O)[C](C)CF: COC(=O)[C-](C)CF; 1.934